Acidities of ON=CC1CCC(S)O1 (calculated, isolated molecules, 298.15 K, machine-learned potential, ±0.5 kcal/mol)

ion formed,atom,deprotonation enthalpy (kcal/mol)
ON=CC1CCC([S-])O1,S,344.3
[O-]N=CC1CCC(S)O1,O,356.5